Calculated positions (Å), relaxed molecules. Atoms in the order of the SMILES, hydrogens last

26
C9H12N2O3
N -1.92 -3.43 -0.10
C -0.64 -4.03 0.02
O 0.38 -3.17 0.62
C 0.78 -2.18 -0.16
O 0.39 -1.98 -1.29
O 1.68 -1.45 0.50
C 2.12 -0.26 -0.20
C 1.14 0.86 -0.07
C 0.24 1.16 -1.08
C -0.68 2.19 -0.94
C -0.72 2.95 0.23
N -1.68 3.95 0.39
C 0.19 2.66 1.25
C 1.10 1.63 1.10
H -2.29 -3.14 0.79
H -1.90 -2.65 -0.73
H -0.28 -4.32 -0.96
H -0.68 -4.87 0.69
H 2.29 -0.51 -1.25
H 3.06 -0.02 0.28
H 0.25 0.57 -1.99
H -1.38 2.41 -1.74
H -1.42 4.67 1.05
H -2.03 4.34 -0.46
H 0.17 3.24 2.16
H 1.80 1.41 1.90

Bonds of each atom but hydrogen, with their lengths:
N1: C2 1.42, H15 1.01, H16 1.00
C2: N1 1.42, O3 1.46, H17 1.08, H18 1.08
O3: C2 1.46, C4 1.32
C4: O3 1.32, O5 1.21, O6 1.33
O5: C4 1.21
O6: C4 1.33, C7 1.45
C7: O6 1.45, C8 1.49, H19 1.09, H20 1.08
C8: C7 1.49, C9 1.39, C14 1.40
C9: C8 1.39, C10 1.39, H21 1.08
C10: C9 1.39, C11 1.40, H22 1.09
C11: C10 1.40, N12 1.40, C13 1.40
N12: C11 1.40, H23 1.01, H24 1.00
C13: C11 1.40, C14 1.38, H25 1.08
C14: C8 1.40, C13 1.38, H26 1.09

Double bond: C4=O5
Aromatic bonds: C8:C9, C8:C14, C9:C10, C10:C11, C11:C13, C13:C14

SMILES: NCOC(=O)OCc1ccc(N)cc1

26
C8H16SSi
C -0.56 -4.27 -0.19
C -0.11 -3.08 0.22
S -1.03 -1.60 0.03
C 0.31 -0.37 -0.01
C 1.07 -0.36 1.28
C 2.39 -0.53 1.37
Si -0.44 1.34 -0.40
C -1.42 1.21 -1.98
C 0.98 2.52 -0.60
C -1.54 1.86 1.02
H -1.50 -4.37 -0.72
H 0.01 -5.16 0.01
H 0.83 -2.98 0.75
H 0.98 -0.62 -0.84
H 0.49 -0.19 2.17
H 2.90 -0.49 2.32
H 3.00 -0.71 0.49
H -0.80 0.84 -2.79
H -1.80 2.20 -2.27
H -2.27 0.54 -1.87
H 1.59 2.57 0.30
H 0.61 3.53 -0.81
H 1.63 2.23 -1.43
H -2.01 2.82 0.80
H -2.33 1.12 1.19
H -0.97 1.97 1.94

Bonds of each atom but hydrogen, with their lengths:
C1: C2 1.34, H11 1.08, H12 1.08
C2: C1 1.34, S3 1.75, H13 1.08
S3: C2 1.75, C4 1.82
C4: S3 1.82, C5 1.50, Si7 1.91, H14 1.10
C5: C4 1.50, C6 1.33, H15 1.08
C6: C5 1.33, H16 1.08, H17 1.09
Si7: C4 1.91, C8 1.86, C9 1.86, C10 1.87
C8: Si7 1.86, H18 1.09, H19 1.10, H20 1.09
C9: Si7 1.86, H21 1.09, H22 1.10, H23 1.09
C10: Si7 1.87, H24 1.09, H25 1.10, H26 1.09

Double bonds: C1=C2, C5=C6

SMILES: C=CS[C@H](C=C)[Si](C)(C)C

32
C14H16N2
C -3.37 0.43 -3.46
C -3.15 0.27 -2.16
C -2.14 1.01 -1.33
C -1.46 2.06 -2.11
N -0.91 2.87 -2.72
C -1.10 0.05 -0.73
C -0.08 0.75 0.18
C -0.76 1.43 1.34
C -0.81 2.75 1.49
C 0.97 -0.24 0.66
C 2.31 -0.06 0.34
C 3.28 -0.96 0.76
C 2.93 -2.08 1.52
N 3.91 -2.95 2.00
C 1.59 -2.26 1.84
C 0.62 -1.36 1.42
H -4.12 -0.16 -3.97
H -2.82 1.16 -4.04
H -3.72 -0.47 -1.60
H -2.65 1.52 -0.51
H -1.64 -0.71 -0.17
H -0.57 -0.46 -1.54
H 0.43 1.51 -0.40
H -1.23 0.78 2.07
H -0.36 3.42 0.78
H -1.32 3.20 2.34
H 2.61 0.80 -0.25
H 4.32 -0.79 0.50
H 4.75 -2.97 1.44
H 3.57 -3.89 2.17
H 1.30 -3.12 2.44
H -0.41 -1.54 1.69

Bonds of each atom but hydrogen, with their lengths:
C1: C2 1.33, H17 1.08, H18 1.08
C2: C1 1.33, C3 1.50, H19 1.09
C3: C2 1.50, C4 1.47, C6 1.54, H20 1.09
C4: C3 1.47, N5 1.15
N5: C4 1.15
C6: C3 1.54, C7 1.54, H21 1.09, H22 1.09
C7: C6 1.54, C8 1.51, C10 1.52, H23 1.08
C8: C7 1.51, C9 1.33, H24 1.08
C9: C8 1.33, H25 1.07, H26 1.09
C10: C7 1.52, C11 1.39, C16 1.40
C11: C10 1.39, C12 1.39, H27 1.09
C12: C11 1.39, C13 1.40, H28 1.09
C13: C12 1.40, N14 1.40, C15 1.39
N14: C13 1.40, H29 1.01, H30 1.01
C15: C13 1.39, C16 1.39, H31 1.09
C16: C10 1.40, C15 1.39, H32 1.08

Double bonds: C1=C2, C8=C9
Triple bond: C4#N5
Aromatic bonds: C10:C11, C10:C16, C11:C12, C12:C13, C13:C15, C15:C16

SMILES: C=C[C@H](C#N)C[C@@H](C=C)c1ccc(N)cc1